Distorted molecules, calculated positions (Å), displacements from the relaxed shape (Å), forces (kcal/mol/Å, ±0.2) and work on the way back, half of force times distance (kcal/mol). Atoms in the order of the SMILES, hydrogens last

# O=C(F)CC(=O)c1ccc([N+](=O)[O-])cc1

21
positions, displacements, forces, work
O 0.499 -2.965 1.204 0.052 -0.029 -0.017 -124.8 46.3 59.2 4.4
C -0.627 -2.659 1.766 -0.031 0.059 0.038 133.5 -43.9 -119.8 5.6
F -0.902 -3.182 2.890 -0.014 0.017 -0.062 -13.8 -14.7 54.2 1.7
C -1.789 -1.914 1.166 -0.037 0.014 -0.026 100.0 6.6 2.5 1.8
C -1.472 -1.417 -0.203 0.005 -0.036 -0.005 110.6 116.8 170.0 2.3
O -1.990 -1.840 -1.092 0.064 0.017 0.058 -108.3 -94.5 -194.8 9.9
C -0.508 -0.248 -0.326 0.005 0.006 0.036 35.2 28.2 -11.7 0.0
C 0.169 0.386 0.765 0.051 0.034 0.040 -107.3 -108.4 5.9 4.5
C 0.970 1.411 0.544 -0.029 0.004 0.016 64.7 58.0 96.8 0.0
C 1.274 1.813 -0.664 0.043 -0.021 0.104 -30.0 -12.9 -151.6 8.4
N 2.162 2.863 -0.986 0.001 -0.090 -0.003 62.8 98.6 72.5 4.5
O 2.364 3.296 -2.108 0.024 -0.028 0.025 -14.9 -27.8 -8.3 -0.1
O 2.713 3.483 0.020 0.019 0.043 0.018 -31.9 -47.1 -41.2 1.7
C 0.606 1.236 -1.865 -0.016 -0.014 0.005 76.0 73.7 38.1 1.0
C -0.225 0.252 -1.681 0.030 0.051 -0.024 -68.4 -83.5 63.9 3.9
H -2.545 -2.558 1.108 0.071 0.031 -0.023 -74.0 -58.8 -3.3 3.5
H -1.961 -1.203 1.886 0.028 -0.065 -0.019 -22.0 49.6 32.1 2.2
H -0.097 0.021 1.807 -0.035 0.010 0.073 16.0 16.5 -31.8 1.4
H 1.440 1.896 1.429 -0.060 0.005 0.079 -5.7 -5.6 -22.0 0.7
H 0.835 1.632 -2.836 -0.006 0.011 0.023 3.6 3.4 -1.7 0.0
H -0.762 -0.244 -2.466 -0.011 0.040 0.018 -1.4 -0.8 -9.0 0.1

Sum of the work: 57.7 kcal/mol. Energy above the relaxed shape: 57.0 kcal/mol

# OO/C=C\Cc1ccccc1

21
positions, displacements, forces, work
O -1.950 3.960 0.284 0.000 0.013 0.009 6.1 -4.0 7.2 0.0
O -1.412 2.604 0.263 0.007 0.009 0.023 -6.0 -6.3 -0.4 0.1
C -0.040 2.684 0.253 0.009 -0.013 0.026 -10.7 -1.4 -12.6 0.2
C 0.681 1.777 -0.419 -0.008 -0.011 -0.014 24.6 11.3 24.3 0.3
C 0.170 0.612 -1.177 0.032 -0.029 0.023 -68.3 22.8 -28.2 1.7
C 0.174 -0.676 -0.448 -0.021 -0.017 -0.015 14.2 -20.7 14.1 0.1
C -0.687 -0.863 0.638 -0.036 -0.001 -0.021 37.7 -42.0 -7.0 0.6
C -0.549 -2.091 1.340 0.051 -0.045 -0.042 -93.4 58.7 62.0 5.0
C 0.307 -3.074 1.021 0.002 -0.030 -0.007 16.2 -0.2 -15.6 -0.1
C 1.156 -2.879 -0.043 0.005 -0.029 0.013 17.7 6.0 -25.1 0.2
C 1.118 -1.695 -0.772 0.023 -0.033 0.009 -37.3 13.8 24.0 0.5
H -2.162 4.059 -0.645 -0.004 -0.015 0.014 -2.2 2.1 -7.7 0.1
H 0.299 3.532 0.818 -0.047 0.018 0.004 11.8 0.0 1.7 0.3
H 1.770 1.827 -0.251 0.009 -0.028 0.025 -13.9 1.0 -3.7 0.1
H -0.928 0.841 -1.497 -0.033 -0.016 -0.024 38.0 -7.2 16.1 0.8
H 0.661 0.547 -2.126 -0.049 0.012 -0.003 15.7 -5.0 -10.4 0.4
H -1.365 -0.103 0.954 -0.015 -0.019 0.015 -8.9 6.9 3.0 0.0
H -1.289 -2.175 2.258 -0.024 0.017 0.036 39.3 -4.4 -43.4 1.3
H 0.339 -3.956 1.576 -0.003 0.010 -0.014 1.3 -28.5 17.7 0.3
H 1.866 -3.638 -0.332 0.013 -0.018 0.009 1.2 -2.5 0.8 0.0
H 1.748 -1.515 -1.599 -0.004 0.003 0.029 17.0 -0.5 -16.9 0.3

Sum of the work: 12.1 kcal/mol. Energy above the relaxed shape: 12.5 kcal/mol